## Acidities, calculated (isolated molecules, 298.15 K, from a machine-learned potential, ±0.5 kcal/mol)

### CC(O)(O)c1ccc([N+](=O)[O-])cc1

{"ion_formed": "CC([O-])(O)c1ccc([N+](=O)[O-])cc1", "atom": "O", "deprotonation_enthalpy_kcal_per_mol": 347.6}

### CSCNC(=O)OCSC

{"ion_formed": "CSC[N-]C(=O)OCSC", "atom": "N", "deprotonation_enthalpy_kcal_per_mol": 349.3}